Tautomeric equilibria (computed, gas phase, 298.15 K, ±2 kJ/mol):

tautomer A: tautomer B; ΔH (A to B) (kJ/mol); ΔG (A to B) (kJ/mol); B at equilibrium (%)
- CC(=O)N1CC(C2CC2)CC1=O: C=C(O)N1CC(C2CC2)CC1=O; 70; 73; <1
- CC(=O)N1CC(C2CC2)CC1=O: C=C(O)N1CC(C2CC2)C=C1O; 193; 195; <1
- CC(=O)N1CC(C2CC2)CC1=O: CC(=O)N1CC(C2CC2)C=C1O; 79; 81; <1
- CC(=O)N1CC(C=O)CC1=O: C=C(O)N1CC(C=O)CC1=O; 72; 75; <1
- CC(=O)N1CC(C=O)CC1=O: CC(=O)N1CC(=CO)CC1=O; 32; 32; <1
- CC(=O)N1CC(C=O)CC1=O: C=C(O)N1CC(C=O)C=C1O; 186; 186; <1
- CC(=O)N1CC(C=O)CC1=O: C=C(O)N1CC(=CO)C=C1O; 203; 199; <1
- CC(=O)N1CC(CO)CC1=O: C=C(O)N1CC(CO)CC1=O; 69; 72; <1
- CC(=O)N1CC(CO)CC1=O: C=C(O)N1CC(CO)C=C1O; 186; 188; <1
- CC(=O)N1CC(CO)CC1=O: CC(=O)N1CC(CO)C=C1O; 69; 71; <1